**Bond lengths and angles, computed (isolated molecules, atoms numbered as in the SMILES, hydrogens last)**

**N#Cc1ccc(C(=S)C[C@H]2CO2)cc1**

bond	length (Å)
N1#C2	1.158
C2-C3	1.434
C3:C4	1.398
C4:C5	1.382
C5:C6	1.401
C6-C7	1.478
C7=S8	1.631
C7-C9	1.513
C9-C10	1.509
C10-C11	1.460
C11-O12	1.433
C6:C13	1.400
C13:C14	1.387
C14:C3	1.394
O12-C10	1.430

angle	value (degrees)
N1-C2-C3	179.8
C2-C3-C4	119.9
C2-C3-C14	119.9
C4-C3-C14	120.2
C3-C4-C5	119.7
C4-C5-C6	120.7
C5-C6-C7	120.3
C5-C6-C13	119.1
C7-C6-C13	120.6
C6-C7-S8	122.3
C6-C7-C9	118.4
S8-C7-C9	119.3
C7-C9-C10	112.1
C9-C10-C11	120.8

**N#Cc1ccc(C(=S)CCO)cc1**

bond	length (Å)
N1#C2	1.158
C2-C3	1.434
C3:C4	1.398
C4:C5	1.383
C5:C6	1.400
C6-C7	1.478
C7=S8	1.630
C7-C9	1.514
C9-C10	1.517
C10-O11	1.421
C6:C12	1.400
C12:C13	1.387
C13:C3	1.395

angle	value (degrees)
N1-C2-C3	179.8
C2-C3-C4	120.0
C2-C3-C13	119.8
C4-C3-C13	120.2
C3-C4-C5	119.7
C4-C5-C6	120.7
C5-C6-C7	120.3
C5-C6-C12	119.1
C7-C6-C12	120.6
C6-C7-S8	121.8
C6-C7-C9	118.3
S8-C7-C9	119.9
C7-C9-C10	112.6
C9-C10-O11	107.7

**N#Cc1ccc(C(=S)CF)cc1**

bond	length (Å)
N1#C2	1.158
C2-C3	1.434
C3:C4	1.394
C4:C5	1.386
C5:C6	1.400
C6-C7	1.475
C7=S8	1.627
C7-C9	1.510
C9-F10	1.384
C6:C11	1.400
C11:C12	1.383
C12:C3	1.398

angle	value (degrees)
N1-C2-C3	179.8
C2-C3-C4	119.9
C2-C3-C12	119.8
C4-C3-C12	120.2
C3-C4-C5	119.7
C4-C5-C6	120.6
C5-C6-C7	120.8
C5-C6-C11	119.0
C7-C6-C11	120.2
C6-C7-S8	123.5
C6-C7-C9	117.9
S8-C7-C9	118.5
C7-C9-F10	111.4
C6-C11-C12	120.7

**N#Cc1ccc(CC(=S)C(F)F)cc1**

bond	length (Å)
N1#C2	1.158
C2-C3	1.434
C3:C4	1.396
C4:C5	1.386
C5:C6	1.395
C6-C7	1.513
C7-C8	1.510
C8=S9	1.614
C8-C10	1.512
C10-F11	1.357
C10-F12	1.358
C6:C13	1.393
C13:C14	1.387
C14:C3	1.395

angle	value (degrees)
N1-C2-C3	179.9
C2-C3-C4	119.9
C2-C3-C14	120.0
C4-C3-C14	120.2
C3-C4-C5	119.6
C4-C5-C6	120.6
C5-C6-C7	119.8
C5-C6-C13	119.3
C7-C6-C13	120.8
C6-C7-C8	111.2
C7-C8-S9	124.8
C7-C8-C10	115.6
S9-C8-C10	119.5
C8-C10-F11	109.7

**N#Cc1ccc(CC(=S)CC(=O)O)cc1**

bond	length (Å)
N1#C2	1.158
C2-C3	1.434
C3:C4	1.397
C4:C5	1.386
C5:C6	1.396
C6-C7	1.508
C7-C8	1.511
C8=S9	1.621
C8-C10	1.507
C10-C11	1.509
C11=O12	1.203
C11-O13	1.344
C6:C14	1.394
C14:C15	1.389
C15:C3	1.395

angle	value (degrees)
N1-C2-C3	179.8
C2-C3-C4	119.9
C2-C3-C15	119.9
C4-C3-C15	120.1
C3-C4-C5	119.6
C4-C5-C6	120.8
C5-C6-C7	119.8
C5-C6-C14	119.1
C7-C6-C14	121.0
C6-C7-C8	112.0
C7-C8-S9	122.1
C7-C8-C10	117.3
S9-C8-C10	120.6
C8-C10-C11	114.9

**N#Cc1ccc(CC(=S)CN)cc1**

bond	length (Å)
N1#C2	1.158
C2-C3	1.434
C3:C4	1.394
C4:C5	1.389
C5:C6	1.393
C6-C7	1.512
C7-C8	1.511
C8=S9	1.620
C8-C10	1.514
C10-N11	1.441
C6:C12	1.396
C12:C13	1.386
C13:C3	1.397

angle	value (degrees)
N1-C2-C3	179.9
C2-C3-C4	119.9
C2-C3-C13	120.0
C4-C3-C13	120.1
C3-C4-C5	119.6
C4-C5-C6	120.8
C5-C6-C7	121.0
C5-C6-C12	119.1
C7-C6-C12	119.8
C6-C7-C8	110.3
C7-C8-S9	122.4
C7-C8-C10	114.1
S9-C8-C10	123.5
C8-C10-N11	118.6